A relaxed molecule: calculated positions (Å); atoms in the order of the SMILES, hydrogens last

{"atoms": ["C", "C", "C", "C", "C", "C", "C", "C", "C", "C", "S", "H", "H", "H", "H", "H", "H", "H", "H", "H", "H"],
 "positions": [[-3.613, 1.771, 3.186], [-3.033, 0.781, 2.492], [-1.87, 0.965, 1.652], [-1.283, -0.034, 0.959], [-0.124, 0.148, 0.123], [0.459, -0.856, -0.563], [1.622, -0.738, -1.413], [2.227, -1.75, -2.119], [3.355, -1.318, -2.865], [3.589, 0.019, -2.718], [2.448, 0.755, -1.674], [-4.481, 1.594, 3.801], [-3.223, 2.779, 3.148], [-3.443, -0.222, 2.546], [-1.457, 1.967, 1.589], [-1.696, -1.035, 1.026], [0.285, 1.151, 0.06], [0.041, -1.854, -0.489], [1.867, -2.768, -2.095], [3.959, -1.964, -3.482], [4.372, 0.61, -3.164]]}

Bonds of each atom but hydrogen, with their lengths:
C1: C2 1.341, H12 1.078, H13 1.081
C2: C1 1.341, C3 1.446, H14 1.085
C3: C2 1.446, C4 1.350, H15 1.086
C4: C3 1.350, C5 1.441, H16 1.085
C5: C4 1.441, C6 1.349, H17 1.085
C6: C5 1.349, C7 1.445, H18 1.085
C7: C6 1.445, C8 1.374, S11 1.726
C8: C7 1.374, C9 1.420, H19 1.080
C9: C8 1.420, C10 1.365, H20 1.078
C10: C9 1.365, S11 1.713, H21 1.078
S11: C7 1.726, C10 1.713

Double bonds: C1=C2, C3=C4, C5=C6
Aromatic bonds: C7:C8, C7:S11, C8:C9, C9:C10, C10:S11

C3=C4 E: C2 and C5 on opposite sides
C5=C6 E: C4 and C7 on opposite sides

SMILES: C=C/C=C/C=C/c1cccs1